**Tautomers, calculated (isolated molecules, 298.15 K, machine-learned potential, ±0.5 kcal/mol)**

tautomer A: tautomer B | ΔH (A to B) (kcal/mol) | ΔG (A to B) (kcal/mol) | B at equilibrium (%)
CC(C)(C)CN=CCC(N)=O: CC(C)(C)CN=CCC(=N)O | 11.7 | 12.2 | <1
CC(C)(C)CN=CCC(N)=O: CC(C)(C)CNC=CC(=N)O | 12.4 | 12.7 | <1
CC(C)(C)CN=CCC(N)=O: CC(C)(C)CNC=CC(N)=O | -4.4 | -3.9 | >99
CC(C)(C)CN=CCC(N)=O: CC(C)(C)CN=CC=C(N)O | 6.4 | 7.3 | <1
CC(C)(C)CN=CCC=O: CC(C)(C)CN=CC=CO | -4.9 | -3.7 | >99
CC(C)(C)CN=CCC=O: CC(C)(C)CNC=CC=O | -9.5 | -8.6 | >99
CC(C)CC=NCC(N)=O: CC(C)CC=NCC(=N)O | 12.4 | 12.6 | <1
CC(C)CC=NCC(N)=O: CC(C)CC=NC=C(N)O | 16.0 | 16.4 | <1
CC(C)CN=CCC=O: CC(C)CNC=CC=O | -8.9 | -7.9 | >99
CC(C)CN=CCC=O: CC(C)CN=CC=CO | -4.4 | -3.2 | >99
CC(C)CN=CC[N+](=O)[O-]: CC(C)CNC=C[N+](=O)[O-] | -5.8 | -5.0 | >99
CC(C)CN=CC[N+](=O)[O-]: CC(C)CN=CC=[N+]([O-])O | 5.2 | 6.2 | <1
CC(C)CN=CC[N+](=O)[O-]: CC(C)CNC=C=[N+]([O-])O | 38.2 | 38.2 | <1
CC=NCC(=O)OC: CC=NC=C(O)OC | 16.1 | 17.0 | <1